A distorted molecule: calculated positions (Å) and forces (eV/Å, ±0.009); atoms in the order of the SMILES, hydrogens last

# C[Si](C)(C)C(=C=O)Cc1ccc(C#N)cc1

Energy above the relaxed shape: 9.404 eV

31
positions, forces
C -1.483 0.042 -1.268 2.919 1.982 -2.224
Si -1.013 -1.656 -0.810 3.644 6.984 10.801
C -1.258 -2.606 -2.028 -1.695 -12.827 -10.324
C -1.920 -1.945 0.937 14.188 -2.922 1.101
C 0.899 -1.566 -0.193 2.900 -3.690 -6.053
C 1.836 -2.263 -1.170 -3.261 2.099 2.155
O 2.443 -2.800 -2.030 -0.787 0.686 1.450
C 1.620 -0.881 0.942 -6.956 3.801 -4.129
C 1.231 0.581 0.910 3.910 1.111 -5.144
C 1.742 1.442 -0.233 -5.307 0.726 6.584
C 1.273 2.788 -0.222 6.640 -1.476 -7.624
C 0.840 3.337 0.821 -6.841 2.445 9.582
C 0.314 4.692 0.968 1.058 0.090 -0.904
N -0.049 5.794 1.019 -0.049 -0.320 0.163
C 0.287 2.503 1.940 0.625 1.198 -1.544
C 0.479 1.167 1.853 -0.916 -1.284 2.123
H -2.465 0.171 -1.540 -2.667 0.118 -0.160
H -1.192 0.814 -0.572 -0.177 0.024 0.666
H -0.976 0.479 -2.234 -0.428 -1.254 1.443
H -0.845 -3.874 -1.931 -1.084 3.319 0.754
H -0.648 -2.608 -2.964 -0.345 1.252 0.598
H -2.299 -2.953 -2.461 1.629 1.352 1.163
H -1.421 -3.141 1.211 -1.340 3.182 -0.714
H -1.520 -1.390 1.719 -0.530 1.425 1.159
H -2.702 -2.169 0.596 -12.475 -2.229 -3.129
H 1.170 -1.313 1.681 -2.032 -2.137 5.277
H 2.536 -1.071 0.920 7.760 -1.235 -0.091
H 2.336 1.113 -0.933 2.824 -1.912 -3.626
H 1.763 3.575 -0.976 -1.412 -2.102 1.011
H -0.313 2.821 2.785 0.261 0.824 -0.351
H 0.099 0.452 2.601 -0.054 0.769 -0.014